**Conformers, calculated (isolated molecules, atoms numbered as in the SMILES, hydrogens last, ±0.1 kcal/mol)**

NC(=O)c1cccc(NC(=O)CO[C@@H]2CCCCC[C@H]2/C=N\O)c1

{"conformer": "1", "shape": "H25-N1-C2-O3 7°; N1-C2-C4-C5 166°; C7-C8-N9-C10 -169°; C8-N9-C10-O11 -1°; N9-C10-C12-O13 8°; hydrogen bond N9-H···O13 2.01 Å", "relative_energy_kcal_per_mol": 0.00}
{"conformer": "2", "shape": "H25-N1-C2-O3 166°; N1-C2-C4-C5 166°; C7-C8-N9-C10 -172°; C8-N9-C10-O11 -2°; N9-C10-C12-O13 -2°; hydrogen bond N9-H···O13 2.02 Å", "relative_energy_kcal_per_mol": 2.24}
{"conformer": "3", "shape": "H25-N1-C2-O3 -10°; N1-C2-C4-C5 -158°; C7-C8-N9-C10 0°; C8-N9-C10-O11 3°; N9-C10-C12-O13 14°; hydrogen bond N9-H···O13 2.09 Å", "relative_energy_kcal_per_mol": 3.48}
{"conformer": "4", "shape": "H25-N1-C2-O3 -10°; N1-C2-C4-C5 23°; C7-C8-N9-C10 -169°; C8-N9-C10-O11 -1°; N9-C10-C12-O13 7°; hydrogen bond N9-H···O13 2.04 Å", "relative_energy_kcal_per_mol": 3.58}
{"conformer": "5", "shape": "H25-N1-C2-O3 3°; N1-C2-C4-C5 -30°; C7-C8-N9-C10 -53°; C8-N9-C10-O11 180°; N9-C10-C12-O13 -56°; hydrogen bond O23-H···O3 1.84 Å", "relative_energy_kcal_per_mol": 4.19}

CC(=O)N[C@H]1CC[C@@H](Cc2ncc[nH]2)CC1

{"conformer": "1", "shape": "C1-C2-N4-C5 178°; C2-N4-C5-C6 77°; C7-C8-C9-C10 -180°; C8-C9-C10-N11 -106°; N4 on C5 axial; C9 on C8 equatorial", "relative_energy_kcal_per_mol": 0.00}
{"conformer": "2", "shape": "C1-C2-N4-C5 -177°; C2-N4-C5-C6 158°; C7-C8-C9-C10 -175°; C8-C9-C10-N11 63°; N4 on C5 axial; C9 on C8 equatorial", "relative_energy_kcal_per_mol": 0.19}
{"conformer": "3", "shape": "C1-C2-N4-C5 -10°; C2-N4-C5-C6 143°; C7-C8-C9-C10 66°; C8-C9-C10-N11 -7°; N4 on C5 axial; C9 on C8 equatorial; hydrogen bond N4-H···N11 2.19 Å", "relative_energy_kcal_per_mol": 2.46}
{"conformer": "4", "shape": "C1-C2-N4-C5 -176°; C2-N4-C5-C6 85°; C7-C8-C9-C10 75°; C8-C9-C10-N11 -72°; hydrogen bond N4-H···N11 2.20 Å", "relative_energy_kcal_per_mol": 3.42}
{"conformer": "5", "shape": "C1-C2-N4-C5 -174°; C2-N4-C5-C6 84°; C7-C8-C9-C10 75°; C8-C9-C10-N11 -72°; hydrogen bond N4-H···N11 2.21 Å", "relative_energy_kcal_per_mol": 3.44}

CN(C)C[C@@H](O)CN

{"conformer": "1", "shape": "C1-N2-C4-C5 -162°; N2-C4-C5-O6 48°; C4-C5-O6-H18 -29°; C4-C5-C7-N8 -60°; C5-C7-N8-H21 -179°; hydrogen bond O6-H···N2 2.11 Å", "relative_energy_kcal_per_mol": 0.00}
{"conformer": "2", "shape": "C1-N2-C4-C5 -162°; N2-C4-C5-O6 49°; C4-C5-O6-H18 -32°; C4-C5-C7-N8 -179°; C5-C7-N8-H21 54°; hydrogen bond O6-H···N2 2.14 Å", "relative_energy_kcal_per_mol": 0.38}
{"conformer": "3", "shape": "C1-N2-C4-C5 -163°; N2-C4-C5-O6 49°; C4-C5-O6-H18 -32°; C4-C5-C7-N8 177°; C5-C7-N8-H21 59°; hydrogen bond O6-H···N2 2.14 Å", "relative_energy_kcal_per_mol": 0.38}
{"conformer": "4", "shape": "C1-N2-C4-C5 -66°; N2-C4-C5-O6 -171°; C4-C5-O6-H18 81°; C4-C5-C7-N8 -61°; C5-C7-N8-H21 83°; hydrogen bond O6-H···N8 2.28 Å", "relative_energy_kcal_per_mol": 1.38}
{"conformer": "5", "shape": "C1-N2-C4-C5 -163°; N2-C4-C5-O6 48°; C4-C5-O6-H18 -30°; C4-C5-C7-N8 67°; C5-C7-N8-H21 -171°; hydrogen bond O6-H···N2 2.12 Å", "relative_energy_kcal_per_mol": 1.44}

NCCC(=O)/C=C/c1ccc(F)cc1

{"conformer": "1", "shape": "H15-N1-C2-C3 72°; N1-C2-C3-C4 -67°; C2-C3-C4-O5 -2°; C3-C4-C6-C7 180°; C6-C7-C8-C9 1°", "relative_energy_kcal_per_mol": 0.00}
{"conformer": "2", "shape": "H15-N1-C2-C3 170°; N1-C2-C3-C4 68°; C2-C3-C4-O5 3°; C3-C4-C6-C7 2°; C6-C7-C8-C9 -2°", "relative_energy_kcal_per_mol": 0.01}
{"conformer": "3", "shape": "H15-N1-C2-C3 -58°; N1-C2-C3-C4 -65°; C2-C3-C4-O5 -4°; C3-C4-C6-C7 1°; C6-C7-C8-C9 179°", "relative_energy_kcal_per_mol": 0.83}
{"conformer": "4", "shape": "H15-N1-C2-C3 -57°; N1-C2-C3-C4 -65°; C2-C3-C4-O5 -6°; C3-C4-C6-C7 178°; C6-C7-C8-C9 171°", "relative_energy_kcal_per_mol": 0.84}
{"conformer": "5", "shape": "H15-N1-C2-C3 -173°; N1-C2-C3-C4 177°; C2-C3-C4-O5 -3°; C3-C4-C6-C7 1°; C6-C7-C8-C9 177°", "relative_energy_kcal_per_mol": 1.63}